Conformers, calculated (gas phase, atoms numbered as in the SMILES, hydrogens last, machine-learned potential, ±0.004 eV):

CCOCOc1nccnc1COc1ccc(C)c(NC(C)=O)c1:

| conformer | shape | ΔE (eV) |
| --- | --- | --- |
| 1 | C1-C2-O3-C4 174°; C2-O3-C4-O5 -68°; O3-C4-O5-C6 -75°; C4-O5-C6-N7 -24°; N10-C11-C12-O13 107° | 0.000 |
| 2 | C1-C2-O3-C4 -172°; C2-O3-C4-O5 -69°; O3-C4-O5-C6 -135°; C4-O5-C6-N7 1°; N10-C11-C12-O13 -115° | 0.056 |
| 3 | C1-C2-O3-C4 91°; C2-O3-C4-O5 -74°; O3-C4-O5-C6 -179°; C4-O5-C6-N7 2°; N10-C11-C12-O13 -106° | 0.068 |
| 4 | C1-C2-O3-C4 -173°; C2-O3-C4-O5 -68°; O3-C4-O5-C6 -177°; C4-O5-C6-N7 2°; N10-C11-C12-O13 107° | 0.072 |
| 5 | C1-C2-O3-C4 174°; C2-O3-C4-O5 75°; O3-C4-O5-C6 -103°; C4-O5-C6-N7 -2°; N10-C11-C12-O13 -106° | 0.093 |

CCOCOc1ncn[nH]1:

| conformer | shape | ΔE (eV) |
| --- | --- | --- |
| 1 | C1-C2-O3-C4 173°; C2-O3-C4-O5 76°; O3-C4-O5-C6 -102°; C4-O5-C6-N7 -3° | 0.000 |
| 2 | C1-C2-O3-C4 -175°; C2-O3-C4-O5 -70°; O3-C4-O5-C6 -80°; C4-O5-C6-N7 -15° | 0.007 |
| 3 | C1-C2-O3-C4 175°; C2-O3-C4-O5 73°; O3-C4-O5-C6 -178°; C4-O5-C6-N7 2° | 0.021 |
| 4 | C1-C2-O3-C4 177°; C2-O3-C4-O5 -69°; O3-C4-O5-C6 -66°; C4-O5-C6-N7 -157°; hydrogen bond N10-H···O3 2.21 Å | 0.039 |
| 5 | C1-C2-O3-C4 96°; C2-O3-C4-O5 -70°; O3-C4-O5-C6 -77°; C4-O5-C6-N7 -15° | 0.055 |

CCOCOc1ncnc(SCC(F)F)c1/C=N\O:

| conformer | shape | ΔE (eV) |
| --- | --- | --- |
| 1 | C1-C2-O3-C4 179°; C2-O3-C4-O5 71°; O3-C4-O5-C6 -179°; C4-O5-C6-N7 -4°; N9-C10-S11-C12 -8° | 0.000 |
| 2 | C1-C2-O3-C4 105°; C2-O3-C4-O5 -70°; O3-C4-O5-C6 -178°; C4-O5-C6-N7 3°; N9-C10-S11-C12 -12° | 0.074 |
| 3 | C1-C2-O3-C4 83°; C2-O3-C4-O5 74°; O3-C4-O5-C6 179°; C4-O5-C6-N7 1°; N9-C10-S11-C12 10° | 0.075 |
| 4 | C1-C2-O3-C4 -82°; C2-O3-C4-O5 -71°; O3-C4-O5-C6 180°; C4-O5-C6-N7 5°; N9-C10-S11-C12 15° | 0.118 |

CCOCOc1ncncc1S:

| conformer | shape | ΔE (eV) |
| --- | --- | --- |
| 1 | C1-C2-O3-C4 175°; C2-O3-C4-O5 68°; O3-C4-O5-C6 77°; C4-O5-C6-N7 11°; C10-C11-S12-H22 173° | 0.000 |
| 2 | C1-C2-O3-C4 -177°; C2-O3-C4-O5 -73°; O3-C4-O5-C6 178°; C4-O5-C6-N7 0°; C10-C11-S12-H22 166° | 0.007 |
| 3 | C1-C2-O3-C4 172°; C2-O3-C4-O5 76°; O3-C4-O5-C6 -102°; C4-O5-C6-N7 -3°; C10-C11-S12-H22 173° | 0.017 |
| 4 | C1-C2-O3-C4 -71°; C2-O3-C4-O5 -75°; O3-C4-O5-C6 104°; C4-O5-C6-N7 4°; C10-C11-S12-H22 -175° | 0.044 |